Computed bond lengths and angles (gas phase, atoms numbered as in the SMILES, hydrogens last):

**Clc1ccc(C=C=CCC2CC2)cc1**

| bond | length (Å) |
| --- | --- |
| Cl1-C2 | 1.731 |
| C2:C3 | 1.386 |
| C3:C4 | 1.390 |
| C4:C5 | 1.395 |
| C5-C6 | 1.470 |
| C6=C7 | 1.314 |
| C7=C8 | 1.307 |
| C8-C9 | 1.509 |
| C9-C10 | 1.502 |
| C10-C11 | 1.500 |
| C11-C12 | 1.506 |
| C5:C13 | 1.399 |
| C13:C14 | 1.385 |
| C14:C2 | 1.391 |
| C12-C10 | 1.500 |

| angle | value (degrees) |
| --- | --- |
| Cl1-C2-C3 | 119.6 |
| Cl1-C2-C14 | 119.4 |
| C3-C2-C14 | 121.0 |
| C2-C3-C4 | 119.1 |
| C3-C4-C5 | 121.2 |
| C4-C5-C6 | 119.6 |
| C4-C5-C13 | 118.5 |
| C6-C5-C13 | 121.9 |
| C5-C6-C7 | 124.6 |
| C6-C7-C8 | 178.3 |
| C7-C8-C9 | 124.0 |
| C8-C9-C10 | 113.5 |
| C9-C10-C11 | 119.5 |
| C9-C10-C12 | 118.9 |

**FC(F)(F)C=C=CCBr**

| bond | length (Å) |
| --- | --- |
| F1-C2 | 1.331 |
| C2-F3 | 1.339 |
| C2-F4 | 1.339 |
| C2-C5 | 1.495 |
| C5=C6 | 1.305 |
| C6=C7 | 1.306 |
| C7-C8 | 1.489 |
| C8-Br9 | 1.953 |

| angle | value (degrees) |
| --- | --- |
| F1-C2-F3 | 107.6 |
| F1-C2-F4 | 107.7 |
| F1-C2-C5 | 112.7 |
| F3-C2-F4 | 106.8 |
| F3-C2-C5 | 110.9 |
| F4-C2-C5 | 111.0 |
| C2-C5-C6 | 122.2 |
| C5-C6-C7 | 179.1 |
| C6-C7-C8 | 122.3 |
| C7-C8-Br9 | 110.2 |